Electron affinities of radicals (computed, isolated molecules, 298.15 K, ±0.02 eV)

radical	anion	electron affinity (eV)
O=Cc1cccc([N]CS)c1	O=Cc1cccc([N-]CS)c1	2.421
O=Cc1cccc(NC[S])c1	O=Cc1cccc(NC[S-])c1	2.679
Cc1cccc(C(=O)[CH]C(N)=O)c1	Cc1cccc(C(=O)[CH-]C(N)=O)c1	2.938
Cc1cccc(C(=O)CC([NH])=O)c1	Cc1cccc(C(=O)CC([NH-])=O)c1	3.280